Tautomers, calculated (isolated molecules, 298.15 K, ±0.018 eV)

tautomer A,tautomer B,ΔH (A to B) (eV),ΔG (A to B) (eV),B at equilibrium (%)
NCOC(O)=C(N)CN,NCOC(=O)C(N)CN,-0.965,-0.936,>99
N=C(CN)C(O)OCN,NCOC(=O)C(N)CN,-0.778,-0.776,>99
NC=C(N)C(O)OCN,NCOC(=O)C(N)CN,-0.834,-0.801,>99
N=CC(N)C(O)OCN,NCOC(=O)C(N)CN,-0.772,-0.781,>99